**Geometry, computed (gas phase, Å, at the energy minimum)**

23
C10H11NO
C -1.12 -0.09 -1.11
H -2.93 -1.20 -0.87
H -1.29 4.24 1.31
H 0.35 3.56 1.83
C -1.55 -1.95 0.53
C -0.74 2.38 0.46
C 2.12 -0.94 0.78
C 1.18 -0.85 -0.38
N -1.31 -2.36 1.58
C 0.14 0.19 -0.36
H 1.57 -1.05 1.71
H 2.04 -2.45 -1.46
H 1.13 1.45 0.97
C 1.28 -1.68 -1.43
C -1.86 -1.41 -0.79
H -1.65 2.30 -0.13
C -0.55 3.45 1.24
H 2.79 -1.79 0.66
H 0.63 -1.59 -2.30
H 2.73 -0.04 0.86
O -1.61 0.65 -1.93
C 0.24 1.32 0.37
H -1.61 -2.14 -1.55

Structure: C=C/C=C(/C(=C)C)C(=O)CC#N

23
C10H11NO
C -1.30 1.52 2.40
C 1.72 -0.61 -1.81
N -1.98 0.91 3.11
O 1.83 1.71 1.08
H -3.51 -0.45 -1.08
C 0.31 0.28 -0.02
C -1.47 -1.03 -1.17
C 2.21 -1.32 0.53
C -2.78 -1.16 -1.45
C -0.98 0.06 -0.35
H 0.07 3.06 2.06
H -1.75 0.72 0.04
C 0.67 1.41 0.86
H 2.67 -0.64 1.24
H 1.54 -1.98 1.09
C -0.43 2.27 1.50
H -0.76 -1.74 -1.55
H 2.54 -1.23 -2.17
H -3.14 -1.98 -2.06
H 1.16 -0.05 -2.53
H 2.99 -1.92 0.06
H -1.04 2.74 0.73
C 1.44 -0.56 -0.51

Structure: C=C/C=C(\C(=C)C)C(=O)CC#N

24
C8H16
C -0.26 1.00 2.44
H 0.08 -2.41 -0.69
H 2.41 -1.67 -0.34
H 0.73 -1.37 1.49
H 1.07 0.98 0.77
H -0.98 -1.24 1.11
H -1.68 -0.96 -1.39
C -0.62 0.90 -1.42
H -0.43 -0.89 -2.61
H 2.04 -0.09 -1.00
C 0.29 -1.33 -0.63
H 1.93 -1.51 -2.03
C -0.91 1.30 0.03
H -1.35 1.36 -2.09
C 0.06 0.63 1.00
H -0.22 2.08 2.59
C -0.66 -0.62 -1.58
C 0.02 -0.89 0.81
H 0.36 1.28 -1.71
H -1.93 0.99 0.29
H 0.44 0.54 3.13
H -0.86 2.38 0.14
H -1.27 0.66 2.70
C 1.75 -1.14 -1.02

Structure: C[C@@H]1CCC[C@@H](C)C1